Conformers (calculated, gas phase, atoms numbered as in the SMILES, hydrogens last, from a machine-learned potential, ±0.1 kcal/mol):

CCO[C@@H]1C[C@@]2(NCc3ccccn3)CCC[C@@H]12

| conformer | shape | ΔE (kcal/mol) |
| --- | --- | --- |
| 1 | C1-C2-O3-C4 -177°; C2-O3-C4-C5 177°; C5-C6-N7-C8 77°; C6-N7-C8-C9 -59°; N7-C8-C9-C10 -78° | 0.00 |
| 2 | C1-C2-O3-C4 179°; C2-O3-C4-C5 -75°; C5-C6-N7-C8 76°; C6-N7-C8-C9 -60°; N7-C8-C9-C10 -80° | 0.07 |
| 3 | C1-C2-O3-C4 -179°; C2-O3-C4-C5 177°; C5-C6-N7-C8 74°; C6-N7-C8-C9 173°; N7-C8-C9-C10 125° | 0.63 |
| 4 | C1-C2-O3-C4 80°; C2-O3-C4-C5 176°; C5-C6-N7-C8 -55°; C6-N7-C8-C9 -160°; N7-C8-C9-C10 -141°; hydrogen bond N7-H···N14 2.23 Å | 1.14 |
| 5 | C1-C2-O3-C4 -179°; C2-O3-C4-C5 -75°; C5-C6-N7-C8 77°; C6-N7-C8-C9 -177°; N7-C8-C9-C10 67° | 1.18 |

CCO[C@@H]1C[C@]2(NCc3ccccn3)CCC[C@@H]12

| conformer | shape | ΔE (kcal/mol) |
| --- | --- | --- |
| 1 | C1-C2-O3-C4 -180°; C2-O3-C4-C5 175°; C5-C6-N7-C8 -75°; C6-N7-C8-C9 165°; N7-C8-C9-C10 136° | 0.00 |
| 2 | C1-C2-O3-C4 180°; C2-O3-C4-C5 173°; C5-C6-N7-C8 -76°; C6-N7-C8-C9 157°; N7-C8-C9-C10 144°; hydrogen bond N7-H···N14 2.19 Å | 0.00 |
| 3 | C1-C2-O3-C4 -179°; C2-O3-C4-C5 -73°; C5-C6-N7-C8 -76°; C6-N7-C8-C9 162°; N7-C8-C9-C10 142°; hydrogen bond N7-H···N14 2.23 Å | 0.30 |
| 4 | C1-C2-O3-C4 71°; C2-O3-C4-C5 -93°; C5-C6-N7-C8 -79°; C6-N7-C8-C9 -165°; N7-C8-C9-C10 -131° | 0.53 |
| 5 | C1-C2-O3-C4 -68°; C2-O3-C4-C5 -170°; C5-C6-N7-C8 -79°; C6-N7-C8-C9 -100°; N7-C8-C9-C10 -29° | 1.91 |

CCO[C@@H]1C[C@]2(NCc3ccccn3)CCC[C@H]12

| conformer | shape | ΔE (kcal/mol) |
| --- | --- | --- |
| 1 | C1-C2-O3-C4 -174°; C2-O3-C4-C5 -175°; C5-C6-N7-C8 164°; C6-N7-C8-C9 94°; N7-C8-C9-C10 27° | 0.00 |
| 2 | C1-C2-O3-C4 179°; C2-O3-C4-C5 -73°; C5-C6-N7-C8 62°; C6-N7-C8-C9 -178°; N7-C8-C9-C10 71° | 0.91 |
| 3 | C1-C2-O3-C4 82°; C2-O3-C4-C5 -176°; C5-C6-N7-C8 -78°; C6-N7-C8-C9 -172°; N7-C8-C9-C10 -129° | 0.98 |
| 4 | C1-C2-O3-C4 -67°; C2-O3-C4-C5 -155°; C5-C6-N7-C8 170°; C6-N7-C8-C9 -61°; N7-C8-C9-C10 114° | 1.29 |
| 5 | C1-C2-O3-C4 -177°; C2-O3-C4-C5 177°; C5-C6-N7-C8 170°; C6-N7-C8-C9 169°; N7-C8-C9-C10 135° | 1.74 |

N#C[C@@H](Oc1cn[nH]c1)[C@@H]1CNC[C@H](OC(F)(F)F)C1

| conformer | shape | ΔE (kcal/mol) |
| --- | --- | --- |
| 1 | C2-C3-O4-C5 -73°; C3-O4-C5-C6 -176°; C2-C3-C10-C11 172°; C13-C14-O15-C16 106°; C14-O15-C16-F17 62°; C3 on C10 axial; O15 on C14 axial | 0.00 |
| 2 | C2-C3-O4-C5 -71°; C3-O4-C5-C6 -83°; C2-C3-C10-C11 177°; C13-C14-O15-C16 104°; C14-O15-C16-F17 62°; C3 on C10 axial; O15 on C14 axial | 0.60 |
| 3 | C2-C3-O4-C5 -71°; C3-O4-C5-C6 5°; C2-C3-C10-C11 -63°; C13-C14-O15-C16 103°; C14-O15-C16-F17 -56°; C3 on C10 equatorial; O15 on C14 equatorial | 2.16 |
| 4 | C2-C3-O4-C5 69°; C3-O4-C5-C6 -62°; C2-C3-C10-C11 171°; C13-C14-O15-C16 130°; C14-O15-C16-F17 -64°; C3 on C10 axial; O15 on C14 axial | 2.32 |
| 5 | C2-C3-O4-C5 -71°; C3-O4-C5-C6 -171°; C2-C3-C10-C11 -63°; C13-C14-O15-C16 169°; C14-O15-C16-F17 75°; C3 on C10 equatorial; O15 on C14 equatorial | 2.33 |